# Conformers (calculated, isolated molecules, atoms numbered as in the SMILES, hydrogens last, ±0.1 kcal/mol)

## CO[C@H]1CC[C@H](NO)C1

| conformer | shape | relative energy (kcal/mol) |
| --- | --- | --- |
| 1 | C1-O2-C3-C4 78°; C5-C6-N7-O8 78°; C6-N7-O8-H20 -126° | 0.00 |
| 2 | C1-O2-C3-C4 167°; C5-C6-N7-O8 77°; C6-N7-O8-H20 -126° | 0.17 |
| 3 | C1-O2-C3-C4 76°; C5-C6-N7-O8 -48°; C6-N7-O8-H20 -128° | 0.64 |
| 4 | C1-O2-C3-C4 167°; C5-C6-N7-O8 169°; C6-N7-O8-H20 125° | 1.17 |
| 5 | C1-O2-C3-C4 74°; C5-C6-N7-O8 75°; C6-N7-O8-H20 -124° | 1.17 |

## CO[C@H]1CC[C@@H](NO)C1

| conformer | shape | relative energy (kcal/mol) |
| --- | --- | --- |
| 1 | C1-O2-C3-C4 172°; C5-C6-N7-O8 171°; C6-N7-O8-H20 125° | 0.00 |
| 2 | C1-O2-C3-C4 172°; C5-C6-N7-O8 -75°; C6-N7-O8-H20 123° | 2.08 |
| 3 | C1-O2-C3-C4 79°; C5-C6-N7-O8 -76°; C6-N7-O8-H20 124° | 2.11 |
| 4 | C1-O2-C3-C4 172°; C5-C6-N7-O8 -169°; C6-N7-O8-H20 -126° | 2.17 |
| 5 | C1-O2-C3-C4 72°; C5-C6-N7-O8 -169°; C6-N7-O8-H20 -123° | 2.69 |

## CO[C@H]1CC[C@H](NO)[C@H]1C(C)(C)C

| conformer | shape | relative energy (kcal/mol) |
| --- | --- | --- |
| 1 | C1-O2-C3-C4 81°; C5-C6-N7-O8 -54°; C6-N7-O8-H24 -120°; C6-C9-C10-C11 39° | 0.00 |
| 2 | C1-O2-C3-C4 79°; C5-C6-N7-O8 -66°; C6-N7-O8-H24 125°; C6-C9-C10-C11 55° | 0.52 |
| 3 | C1-O2-C3-C4 84°; C5-C6-N7-O8 -167°; C6-N7-O8-H24 -123°; C6-C9-C10-C11 53° | 2.33 |
| 4 | C1-O2-C3-C4 70°; C5-C6-N7-O8 -72°; C6-N7-O8-H24 125°; C6-C9-C10-C11 69° | 2.39 |
| 5 | C1-O2-C3-C4 81°; C5-C6-N7-O8 146°; C6-N7-O8-H24 129°; C6-C9-C10-C11 -81° | 2.59 |

## CO[C@H]1CC[C@H](NO)[C@@H]1C(C)(C)C

| conformer | shape | relative energy (kcal/mol) |
| --- | --- | --- |
| 1 | C1-O2-C3-C4 80°; C5-C6-N7-O8 57°; C6-N7-O8-H24 125°; C6-C9-C10-C11 169° | 0.00 |
| 2 | C1-O2-C3-C4 70°; C5-C6-N7-O8 59°; C6-N7-O8-H24 125°; C6-C9-C10-C11 156° | 0.66 |
| 3 | C1-O2-C3-C4 74°; C5-C6-N7-O8 -64°; C6-N7-O8-H24 124°; C6-C9-C10-C11 -77° | 1.31 |
| 4 | C1-O2-C3-C4 81°; C5-C6-N7-O8 151°; C6-N7-O8-H24 129°; C6-C9-C10-C11 170° | 1.76 |
| 5 | C1-O2-C3-C4 -65°; C5-C6-N7-O8 57°; C6-N7-O8-H24 126°; C6-C9-C10-C11 161° | 2.58 |

## CO[C@H]1CC[C@@H](NO)[C@H]1C(C)(C)C

| conformer | shape | relative energy (kcal/mol) |
| --- | --- | --- |
| 1 | C1-O2-C3-C4 78°; C5-C6-N7-O8 -53°; C6-N7-O8-H24 -125°; C6-C9-C10-C11 -177°; hydrogen bond N7-H···O2 2.22 Å | 0.00 |
| 2 | C1-O2-C3-C4 76°; C5-C6-N7-O8 38°; C6-N7-O8-H24 63°; C6-C9-C10-C11 70°; hydrogen bond O8-H···O2 1.88 Å | 1.79 |
| 3 | C1-O2-C3-C4 74°; C5-C6-N7-O8 56°; C6-N7-O8-H24 36°; C6-C9-C10-C11 69°; hydrogen bond O8-H···O2 1.84 Å | 2.81 |
| 4 | C1-O2-C3-C4 77°; C5-C6-N7-O8 -71°; C6-N7-O8-H24 125°; C6-C9-C10-C11 -172° | 3.73 |

## CO[C@H]1CC[C@@H](NS(=O)(=O)c2ccccc2)C[C@H]1S

| conformer | shape | relative energy (kcal/mol) |
| --- | --- | --- |
| 1 | C1-O2-C3-C4 172°; C5-C6-N7-S8 -84°; C6-N7-S8-O9 -41°; N7-S8-C11-C12 71°; C17-C18-S19-H38 -44°; O2 on C3 equatorial; N7 on C6 axial; S19 on C18 axial | 0.00 |
| 2 | C1-O2-C3-C4 73°; C5-C6-N7-S8 -147°; C6-N7-S8-O9 -161°; N7-S8-C11-C12 73°; C17-C18-S19-H38 168°; O2 on C3 equatorial; N7 on C6 axial; S19 on C18 axial | 0.68 |
| 3 | C1-O2-C3-C4 73°; C5-C6-N7-S8 72°; C6-N7-S8-O9 -22°; N7-S8-C11-C12 -112°; C17-C18-S19-H38 72°; O2 on C3 axial; N7 on C6 equatorial; S19 on C18 equatorial | 0.98 |
| 4 | C1-O2-C3-C4 81°; C5-C6-N7-S8 54°; C6-N7-S8-O9 157°; N7-S8-C11-C12 120°; C17-C18-S19-H38 67°; O2 on C3 axial; N7 on C6 equatorial; S19 on C18 equatorial | 1.24 |
| 5 | C1-O2-C3-C4 83°; C5-C6-N7-S8 -150°; C6-N7-S8-O9 -29°; N7-S8-C11-C12 70°; C17-C18-S19-H38 65°; hydrogen bond N7-H···O2 2.01 Å | 3.03 |